## Computed geometry and vibrations (isolated molecules, Å, at the energy minimum)

### O=C(c1ccc2ccccc2c1)[C@H]1CCNC1, C15H15NO

32
O=C(c1ccc2ccccc2c1)[C@H]1CCNC1
H 2.679 2.813 1.115
H -0.855 0.103 -1.061
C 1.003 2.847 -0.246
H -0.411 -1.927 -1.079
H -2.421 -2.397 0.131
C 0.811 0.088 0.288
C -0.007 2.066 -0.864
C -0.865 -4.320 1.098
C 1.814 0.878 0.910
C 1.073 4.230 -0.534
N -1.465 -3.186 1.803
H -1.692 2.091 -2.212
H -1.533 4.504 -2.682
C -1.575 -2.160 0.779
H -0.804 -2.863 2.502
C -0.258 -2.250 -0.052
C -0.832 4.034 -2.008
O 1.468 -1.803 1.520
H 1.845 4.824 -0.063
H 0.239 5.869 -1.609
C 0.177 4.811 -1.396
H -0.009 -4.232 -0.921
H 1.141 -3.850 0.365
H -0.378 -4.989 1.803
H 2.493 0.390 1.593
C -0.921 2.691 -1.748
C 0.755 -1.364 0.635
C 0.108 -3.740 0.043
C 1.909 2.215 0.645
H -1.745 -1.179 1.220
H -1.665 -4.875 0.606
C -0.076 0.680 -0.581

Frequencies (harmonic, cm-1): 30, 34, 45, 86, 125, 171, 184, 241, 271, 284, 329, 372, 398, 446, 480, 499, 522, 586, 614, 634, 647, 684, 717, 754, 779, 784, 802, 843, 845, 860, 871, 881, 902, 920, 933, 956, 967, 975, 998, 999, 1003, 1018, 1039, 1053, 1119, 1124, 1146, 1161, 1170, 1183, 1207, 1220, 1237, 1257, 1279, 1295, 1316, 1322, 1338, 1370, 1375, 1390, 1406, 1424, 1471, 1485, 1489, 1501, 1504, 1516, 1546, 1621, 1642, 1676, 1720, 3043, 3050, 3074, 3101, 3110, 3118, 3136, 3175, 3178, 3180, 3187, 3195, 3208, 3213, 3502
Zero-point energy: 703.1 kJ/mol
Entropy at 298.15 K (vibrations below 60 cm^-1 counted as 60): 489.2 J/(mol K)
Rotational constants (GHz): 1.308, 0.236, 0.211

### CC(=O)CO/C=C/[Si](C)(C)C, C8H16O2Si

27
CC(=O)CO/C=C/[Si](C)(C)C
H 0.652 1.987 -0.419
H 2.065 -1.930 0.416
H 0.338 -0.507 -2.645
H -1.225 -0.422 -0.046
C 1.457 -1.904 1.321
C -0.245 -0.199 3.184
H 2.772 0.818 2.540
O -0.904 1.747 -1.645
H -1.067 -0.915 3.142
C -0.380 0.225 0.174
H -0.670 0.786 3.380
C -1.780 -0.341 -2.621
C -0.175 1.309 -0.584
C 2.114 1.056 1.703
C -2.063 0.998 -1.952
Si 0.737 -0.202 1.595
H 1.729 2.064 1.865
H 2.723 1.066 0.798
H -0.499 -1.412 -3.932
H -0.318 0.367 -4.016
O -2.619 -1.212 -2.572
H 0.671 -2.653 1.216
H 0.387 -0.469 4.032
H 2.089 -2.200 2.159
H -2.626 1.604 -2.662
H -2.679 0.830 -1.068
C -0.483 -0.489 -3.362

Frequencies (harmonic, cm-1): 27, 46, 55, 97, 118, 140, 156, 174, 184, 191, 193, 200, 215, 268, 285, 320, 341, 436, 482, 520, 580, 640, 676, 701, 702, 755, 761, 782, 816, 824, 862, 864, 885, 912, 990, 994, 1020, 1104, 1171, 1253, 1272, 1287, 1288, 1295, 1297, 1370, 1380, 1397, 1458, 1460, 1462, 1469, 1470, 1472, 1475, 1479, 1483, 1643, 1780, 3026, 3026, 3027, 3049, 3058, 3108, 3108, 3110, 3111, 3112, 3114, 3116, 3121, 3141, 3168, 3192
Zero-point energy: 589.6 kJ/mol
Entropy at 298.15 K (vibrations below 60 cm^-1 counted as 60): 516.3 J/(mol K)
Rotational constants (GHz): 1.508, 0.459, 0.433

### C[C@H]([C@@H](NN)C(F)F)N1CCCO1, C7H15F2N3O

28
C[C@H]([C@@H](NN)C(F)F)N1CCCO1
C -1.147 1.634 0.883
H -1.624 -1.672 0.657
H 1.221 -0.970 1.614
C 1.129 2.313 1.093
H -1.904 1.221 1.544
H 1.691 1.833 1.898
F -0.290 -1.190 -3.221
F 1.266 -2.635 -2.700
N 1.803 -1.560 1.034
H -2.201 -1.626 -1.013
H 2.465 -0.927 0.587
H -1.625 2.030 -0.020
H 1.705 3.138 0.684
H -0.360 2.656 2.643
H 1.398 -0.540 -1.326
H -0.828 0.410 -1.444
N 0.929 -2.104 0.040
C -0.601 -0.244 -0.592
C -0.281 2.699 1.560
H -0.590 -2.747 -2.017
H -2.654 -0.343 0.085
H 1.435 -2.877 -0.370
C -1.845 -1.018 -0.184
H -0.563 3.697 1.233
C 0.554 -1.167 -1.013
C 0.164 -1.990 -2.223
O 0.928 1.391 0.033
N -0.178 0.588 0.535

Frequencies (harmonic, cm-1): 46, 64, 80, 110, 124, 144, 157, 187, 207, 236, 289, 314, 334, 350, 409, 447, 468, 546, 572, 648, 674, 692, 801, 843, 851, 889, 937, 948, 974, 1006, 1018, 1036, 1066, 1077, 1089, 1107, 1143, 1155, 1169, 1182, 1210, 1222, 1236, 1269, 1281, 1303, 1312, 1322, 1345, 1364, 1382, 1387, 1401, 1410, 1424, 1443, 1497, 1505, 1508, 1514, 1524, 1548, 1704, 2994, 2996, 3009, 3034, 3060, 3085, 3109, 3122, 3130, 3136, 3144, 3150, 3416, 3536, 3556
Zero-point energy: 627.9 kJ/mol
Entropy at 298.15 K (vibrations below 60 cm^-1 counted as 60): 483.8 J/(mol K)
Rotational constants (GHz): 1.320, 0.487, 0.443